**Enthalpies of isomers (computed, gas phase, 298.15 K)**

**C10H19NO (±2 kJ/mol)**

{"isomer": "CC[C@H]1CC[C@@H]2CCC[C@]2(O)N1", "relative_enthalpy_kj_per_mol": 0.0}
{"isomer": "CC(=O)CC(C)(C)[C@H]1CCNC1", "relative_enthalpy_kj_per_mol": 56.9}
{"isomer": "C1CC[C@H]2CCCO[C@@H]2CNC1", "relative_enthalpy_kj_per_mol": 95.1}

**C9H14N2O (±2 kJ/mol)**

{"isomer": "CC(C)(C)c1ccc(C(N)=O)[nH]1", "relative_enthalpy_kj_per_mol": 0.0}
{"isomer": "CC(C)(C)c1nccc(CO)n1", "relative_enthalpy_kj_per_mol": 78.0}
{"isomer": "COc1nccc(C(C)(C)C)n1", "relative_enthalpy_kj_per_mol": 82.2}
{"isomer": "CC(=O)c1cc(C(C)(C)C)n[nH]1", "relative_enthalpy_kj_per_mol": 93.8}
{"isomer": "OCCc1cc(C2CCC2)[nH]n1", "relative_enthalpy_kj_per_mol": 210.3}

**C10H23N3O2S2 (±1.1 kJ/mol)**

{"isomer": "CS[C@]1(N)CCNCC[C@H]1C(C)(C)S(N)(=O)=O", "relative_enthalpy_kj_per_mol": 0.0}
{"isomer": "CS[C@]1(N)CCNCC[C@@H]1C(C)(C)S(N)(=O)=O", "relative_enthalpy_kj_per_mol": 2.2}

**C13H18N4O3S (±1.3 kJ/mol)**

{"isomer": "O=C(NCOc1cnnc(S)n1)[C@H]1CC[C@@H]2OCCC[C@H]21", "relative_enthalpy_kj_per_mol": 0.0}
{"isomer": "O=C(NCOc1cnnc(S)n1)[C@H]1CC[C@@H]2OCCC[C@@H]21", "relative_enthalpy_kj_per_mol": 0.9}
{"isomer": "O=C(NCOc1cnnc(S)n1)[C@H]1CC[C@H]2OCCC[C@@H]21", "relative_enthalpy_kj_per_mol": 4.6}
{"isomer": "O=C(NCOc1cnnc(S)n1)[C@H]1CC[C@H]2OCCC[C@H]21", "relative_enthalpy_kj_per_mol": 10.8}

**C8H11ClO2 (±2 kJ/mol)**

{"isomer": "CC(=O)[C@H]1C[C@H](Cl)CCC1=O", "relative_enthalpy_kj_per_mol": 0.0}
{"isomer": "CC(=O)[C@H]1CCC(=O)[C@H](Cl)C1", "relative_enthalpy_kj_per_mol": 11.9}
{"isomer": "CC(=O)C[C@H]1CC[C@H](Cl)C1=O", "relative_enthalpy_kj_per_mol": 17.1}
{"isomer": "OC[C@H](CCCl)c1ccco1", "relative_enthalpy_kj_per_mol": 93.4}
{"isomer": "OCCC[C@H](Cl)c1ccco1", "relative_enthalpy_kj_per_mol": 102.3}

**C5H9F2N (±1.5 kJ/mol)**

{"isomer": "FC(F)N1CCCC1", "relative_enthalpy_kj_per_mol": 0.0}
{"isomer": "FC(F)[C@H]1CCNC1", "relative_enthalpy_kj_per_mol": 6.0}

**C4H5NO (±0.7 kJ/mol)**

{"isomer": "N#C[C@H]1C[C@@H]1O", "relative_enthalpy_kj_per_mol": 0.0}
{"isomer": "N#C[C@H]1C[C@H]1O", "relative_enthalpy_kj_per_mol": 2.4}

**C6H14N2O3 (±2 kJ/mol)**

{"isomer": "CN(C)COC(=O)[C@H](O)CN", "relative_enthalpy_kj_per_mol": 0.0}
{"isomer": "CN(C)[C@H](NCCO)C(=O)O", "relative_enthalpy_kj_per_mol": 9.5}
{"isomer": "CN(C)[C@H](O)C(=O)OCCN", "relative_enthalpy_kj_per_mol": 10.6}
{"isomer": "CN(C)[C@H](N)C(=O)OCCO", "relative_enthalpy_kj_per_mol": 22.9}
{"isomer": "COCOC(=O)[C@H](N)N(C)C", "relative_enthalpy_kj_per_mol": 54.5}
{"isomer": "CO[C@]1(N)CCCO[C@H]1NO", "relative_enthalpy_kj_per_mol": 173.8}
{"isomer": "OCO[C@H]1CNC[C@@H](NO)C1", "relative_enthalpy_kj_per_mol": 177.6}
{"isomer": "CO[C@H]1CCCO[C@@H](NO)N1", "relative_enthalpy_kj_per_mol": 207.7}